Torsional energies, calculated (gas phase, the rest relaxed at each angle, atoms numbered as in the SMILES, hydrogens last, from a machine-learned potential, ±0.1 kcal/mol)

Nc1cccnc1O

| N6-C7-O8-H14 angle (degrees) | torsional energy (kcal/mol) |
| --- | --- |
| -150 | 5.8 |
| -120 | 7.3 |
| -90 | 7.3 |
| -60 | 5.1 |
| -30 | 1.7 |
| 0 | 0.0 |
| 30 | 1.7 |
| 60 | 5.1 |
| 90 | 7.3 |
| 120 | 7.3 |
| 150 | 5.8 |
| 180 | 5.5 |

C=C/C=C/[Si](C)(C)C

| C1-C2-C3-C4 angle (degrees) | torsional energy (kcal/mol) |
| --- | --- |
| -150 | 1.6 |
| -120 | 5.3 |
| -90 | 6.4 |
| -60 | 4.2 |
| -30 | 3.1 |
| 0 | 3.4 |
| 30 | 3.1 |
| 60 | 4.2 |
| 90 | 6.4 |
| 120 | 5.3 |
| 150 | 1.6 |
| 180 | 0.0 |

CC(=S)c1ccc(C(F)(F)F)cc1

| C6-C7-C8-F9 angle (degrees) | torsional energy (kcal/mol) |
| --- | --- |
| -150 | 0.0 |
| -120 | 0.0 |
| -90 | 0.0 |
| -60 | 0.1 |
| -30 | 0.0 |
| 0 | 0.0 |
| 30 | 0.0 |
| 60 | 0.1 |
| 90 | 0.0 |
| 120 | 0.0 |
| 150 | 0.0 |
| 180 | 0.1 |